**Isomers, calculated (gas phase, 298.15 K, from a machine-learned potential, ±0.016 eV)**

C6H5NOS

| isomer | enthalpy above the lowest of these (eV) |
| --- | --- |
| C=Cc1csc(C=O)n1 | 0.000 |
| C#Cc1csc(CO)n1 | 1.191 |
| C#Cc1nc(CO)cs1 | 1.228 |
| C#Cc1csc(OC)n1 | 1.391 |
| C#Cc1nc(OC)cs1 | 1.513 |

C19H23N3

| isomer | enthalpy above the lowest of these (eV) |
| --- | --- |
| C(=C/[C@@H]1CCC[C@@H]2CNc3[nH]cnc3C[C@H]21)/c1ccccc1 | 0.000 |
| C(=C\[C@@H]1CCC[C@@H]2CNc3[nH]cnc3C[C@@H]21)/c1ccccc1 | 0.105 |
| C(=C/[C@@H]1CCC[C@@H]2CNc3[nH]cnc3C[C@@H]21)/c1ccccc1 | 0.190 |
| C(=C/[C@@H]1CCC[C@H]2CNc3[nH]cnc3C[C@H]21)/c1ccccc1 | 0.298 |